**Computed effects of one substituent (gas phase, 298.15 K, ±2 kJ/mol)**

Bond dissociation enthalpy:

{"substituent": "tert-butyl", "molecule": "CC(C)(C)c1cccc(C(=O)OC[N+](=O)[O-])c1", "product": "CC(C)(C)c1cccc(C([O])=O)c1 + [CH2][N+](=O)[O-]", "bond_dissociation_enthalpy_kj_per_mol": 364.9}
{"substituent": "cyclopropyl", "molecule": "O=C(OC[N+](=O)[O-])c1cccc(C2CC2)c1", "product": "[O]C(=O)c1cccc(C2CC2)c1 + [CH2][N+](=O)[O-]", "bond_dissociation_enthalpy_kj_per_mol": 365.2}
{"substituent": "aminomethyl", "molecule": "NCc1cccc(C(=O)OC[N+](=O)[O-])c1", "product": "NCc1cccc(C([O])=O)c1 + [CH2][N+](=O)[O-]", "bond_dissociation_enthalpy_kj_per_mol": 365.2}
{"substituent": "amino", "molecule": "Nc1cccc(C(=O)OC[N+](=O)[O-])c1", "product": "Nc1cccc(C([O])=O)c1 + [CH2][N+](=O)[O-]", "bond_dissociation_enthalpy_kj_per_mol": 365.2}
{"substituent": "methylthio", "molecule": "CSc1cccc(C(=O)OC[N+](=O)[O-])c1", "product": "CSc1cccc(C([O])=O)c1 + [CH2][N+](=O)[O-]", "bond_dissociation_enthalpy_kj_per_mol": 365.7}
{"substituent": "methoxy", "molecule": "COc1cccc(C(=O)OC[N+](=O)[O-])c1", "product": "COc1cccc(C([O])=O)c1 + [CH2][N+](=O)[O-]", "bond_dissociation_enthalpy_kj_per_mol": 365.8}
{"substituent": "methoxycarbonyl", "molecule": "COC(=O)c1cccc(C(=O)OC[N+](=O)[O-])c1", "product": "COC(=O)c1cccc(C([O])=O)c1 + [CH2][N+](=O)[O-]", "bond_dissociation_enthalpy_kj_per_mol": 366.1}
{"substituent": "acetyl", "molecule": "CC(=O)c1cccc(C(=O)OC[N+](=O)[O-])c1", "product": "CC(=O)c1cccc(C([O])=O)c1 + [CH2][N+](=O)[O-]", "bond_dissociation_enthalpy_kj_per_mol": 366.4}
{"substituent": "carboxy", "molecule": "O=C(O)c1cccc(C(=O)OC[N+](=O)[O-])c1", "product": "[O]C(=O)c1cccc(C(=O)O)c1 + [CH2][N+](=O)[O-]", "bond_dissociation_enthalpy_kj_per_mol": 366.6}
{"substituent": "bromo", "molecule": "O=C(OC[N+](=O)[O-])c1cccc(Br)c1", "product": "[O]C(=O)c1cccc(Br)c1 + [CH2][N+](=O)[O-]", "bond_dissociation_enthalpy_kj_per_mol": 366.7}
{"substituent": "cyano", "molecule": "N#Cc1cccc(C(=O)OC[N+](=O)[O-])c1", "product": "N#Cc1cccc(C([O])=O)c1 + [CH2][N+](=O)[O-]", "bond_dissociation_enthalpy_kj_per_mol": 368.0}
{"substituent": "nitro", "molecule": "O=C(OC[N+](=O)[O-])c1cccc([N+](=O)[O-])c1", "product": "[O]C(=O)c1cccc([N+](=O)[O-])c1 + [CH2][N+](=O)[O-]", "bond_dissociation_enthalpy_kj_per_mol": 368.6}

Deprotonation enthalpy:

{"substituent": "carbamoyl", "molecule": "NC(=O)COC(=O)C(O)C=O", "product": "NC(=O)COC(=O)C([O-])C=O", "deprotonation_enthalpy_kj_per_mol": 1416.4}
{"substituent": "acetamido", "molecule": "CC(=O)NCOC(=O)C(O)C=O", "product": "CC(=O)NCOC(=O)C([O-])C=O", "deprotonation_enthalpy_kj_per_mol": 1435.8}
{"substituent": "fluoro", "molecule": "O=CC(O)C(=O)OCF", "product": "O=CC([O-])C(=O)OCF", "deprotonation_enthalpy_kj_per_mol": 1460.5}
{"substituent": "bromo", "molecule": "O=CC(O)C(=O)OCBr", "product": "O=CC([O-])C(=O)OCBr", "deprotonation_enthalpy_kj_per_mol": 1470.0}
{"substituent": "formyl", "molecule": "O=CCOC(=O)C(O)C=O", "product": "O=CCOC(=O)C([O-])C=O", "deprotonation_enthalpy_kj_per_mol": 1473.6}
{"substituent": "chloro", "molecule": "O=CC(O)C(=O)OCCl", "product": "O=CC([O-])C(=O)OCCl", "deprotonation_enthalpy_kj_per_mol": 1475.0}
{"substituent": "acetoxy", "molecule": "CC(=O)OCOC(=O)C(O)C=O", "product": "CC(=O)OCOC(=O)C([O-])C=O", "deprotonation_enthalpy_kj_per_mol": 1481.5}
{"substituent": "mercapto", "molecule": "O=CC(O)C(=O)OCS", "product": "O=CC([O-])C(=O)OCS", "deprotonation_enthalpy_kj_per_mol": 1483.1}
{"substituent": "ethynyl", "molecule": "C#CCOC(=O)C(O)C=O", "product": "C#CCOC(=O)C([O-])C=O", "deprotonation_enthalpy_kj_per_mol": 1483.3}
{"substituent": "cyclopropyl", "molecule": "O=CC(O)C(=O)OCC1CC1", "product": "O=CC([O-])C(=O)OCC1CC1", "deprotonation_enthalpy_kj_per_mol": 1485.9}
{"substituent": "methyl", "molecule": "CCOC(=O)C(O)C=O", "product": "CCOC(=O)C([O-])C=O", "deprotonation_enthalpy_kj_per_mol": 1495.5}
{"substituent": "benzyl", "molecule": "O=CC(O)C(=O)OCCc1ccccc1", "product": "O=CC([O-])C(=O)OCCc1ccccc1", "deprotonation_enthalpy_kj_per_mol": 1497.2}